Computed forces (±9 meV/Å), one bond to hydrogen stretched or pressed. Atoms in the order of the SMILES, hydrogens last

molecule,bond,relaxed length (Å),length (Å),"force on H, away from its neighbour (meV/Å)",energy above the relaxed shape (meV)
N#CC[N+](=O)[O-],C3–H8,1.084,0.998,3836,153
COC(C[S@@](C)=O)(OC)C1CCC1,C11–H27,1.087,1.305,-4020,538
C[Si](C)(C)/C=N\OC(=O)Cc1ccccc1,C1–H18,1.091,1.309,-3936,528